Reaction enthalpies from bond strengths, computed (gas phase, 298.15 K, bond dissociation enthalpies in kcal/mol, from a machine-learned potential, ±0.6 kcal/mol)

Nc1ccc(CCO[N+](=O)[O-])cc1 + S -> O=[N+]([O-])OCS + Cc1ccc(N)cc1; broken C-C in Nc1ccc(CCO[N+](=O)[O-])cc1 77.8, S-H in S 90.9; formed C-S in O=[N+]([O-])OCS 74.2, C-H in Cc1ccc(N)cc1 88.3; ΔH 168.7 - 162.5 = 6.2 kcal/mol

CC(C)CCc1cccc(C#N)c1 + S -> CC(C)S + CCc1cccc(C#N)c1; broken C-C in CC(C)CCc1cccc(C#N)c1 88.2, S-H in S 90.9; formed C-S in CC(C)S 73.7, C-H in CCc1cccc(C#N)c1 101.9; ΔH 179.1 - 175.6 = 3.5 kcal/mol

CC(CCN(C)C)C(N)=O + Br -> NBr + CC(C=O)CCN(C)C; broken N-C in CC(CCN(C)C)C(N)=O 100.9, Br-H in Br 87.2; formed N-Br in NBr 52.1, C-H in CC(C=O)CCN(C)C 89.7; ΔH 188.1 - 141.8 = 46.3 kcal/mol

N#CCC(=O)C=CCCO + [H][H] -> CC#N + O=CC=CCCO; broken C-C in N#CCC(=O)C=CCCO 74.5, H-H in [H][H] 104.1; formed C-H in CC#N 96.3, C-H in O=CC=CCCO 90.3; ΔH 178.6 - 186.6 = -8.0 kcal/mol